Geometry (computed, gas phase, Å, at the energy minimum)

19
C4H11NO2Si
O 2.9369 1.4003 -0.4298
H 3.6343 0.9748 0.0846
H -0.8298 -2.4072 1.8711
H 1.1330 1.8098 -2.0639
O 2.1876 -0.7075 -0.3442
C -1.3061 -1.2043 0.2971
C -0.8794 0.1013 0.9556
C 0.8562 0.9557 -1.4488
H -2.1977 -1.0351 -0.3099
H 0.4655 0.1591 -2.0795
C 2.0374 0.4317 -0.7109
N -1.6514 -2.1925 1.3194
H -1.6608 0.4295 1.6454
H -1.9368 -3.0603 0.8845
H -0.5101 -1.5443 -0.3745
H 0.0174 -0.0730 1.5586
H -0.0825 2.6935 0.4655
H -1.7001 1.7926 -1.0712
Si -0.5135 1.4757 -0.2489
SMILES: NCC[SiH2]CC(=O)O

20
C6H11NSSi
H 0.1906 -0.6930 3.1094
C 0.1048 1.0624 -3.4308
H -0.9679 2.7765 -2.6720
C -0.3924 1.8886 -2.4595
H 0.0053 1.1573 -4.4989
C -0.5455 -0.9438 2.3445
H 2.0729 0.2284 1.2361
H -1.5009 0.8616 2.5466
H -0.3581 1.9480 -0.2469
H -1.7844 0.1313 1.1227
N -1.0675 0.3160 1.8137
C 0.6878 0.2884 -1.1362
H 2.3910 -1.5821 -0.3132
Si 1.3877 -0.6748 0.2899
S 0.9758 -0.2365 -2.7505
C -0.0603 1.4446 -1.1542
H -1.3113 -1.5634 2.8230
H -0.6083 -2.0961 0.5180
C 0.1366 -1.7183 1.2246
H 0.6440 -2.5950 1.6338
SMILES: NCC[SiH2]c1cccs1

14
CH8BNO2Si
H -0.7135 1.4398 -2.2321
H 1.0413 -0.0499 -1.6554
C 0.7767 0.7579 -0.9708
B -0.6880 -1.2955 0.8775
O -0.7765 -2.3438 1.7475
H 1.5021 1.5606 -1.1276
H -0.0260 -2.4107 2.3356
H -1.5552 -0.3789 -0.5804
H 0.6147 1.1834 1.7305
N -0.6167 1.1587 -1.2651
O -1.7010 -1.1538 -0.0051
Si 0.8326 0.0580 0.7867
H 2.1810 -0.4896 1.0652
H -0.8715 1.9636 -0.7065
SMILES: NC[SiH2]B(O)O

13
C2H7F2NSi
H -1.5282 -1.3462 1.1224
H -1.7293 1.0864 -0.3017
F 1.8382 0.2184 -1.6110
C 0.1561 -0.1761 1.2627
N -0.5314 -1.4475 0.9883
H 0.1349 -0.7441 -1.9625
C 0.4695 0.2651 -1.7238
Si -0.2654 1.0032 -0.1265
F 0.1865 1.0604 -2.8035
H 0.3137 2.3450 0.0641
H -0.2238 -2.1694 1.6254
H -0.0535 0.2555 2.2473
H 1.2327 -0.3507 1.2187
SMILES: NC[SiH2]C(F)F

15
C3H9NOSi
N 1.1056 -0.6433 1.4621
H -2.5605 0.3566 0.2137
O 1.8543 -0.1731 -1.5824
Si -1.0940 0.5273 0.2901
C -0.4496 0.4485 -1.4881
H 1.5629 -0.8477 0.5829
H 1.3209 1.7593 -1.6216
H -0.7840 1.8543 0.8561
C -0.3465 -0.8248 1.3467
H -0.6551 -1.8102 0.9742
C 1.0146 0.6997 -1.5803
H -0.7884 -0.7215 2.3406
H -0.6738 -0.5446 -1.8791
H 1.4877 -1.2814 2.1465
H -0.9943 1.2010 -2.0615
SMILES: NC[SiH2]CC=O

20
C4H13NOSi
N -0.6011 -2.1306 -0.1440
C 0.8629 1.0922 0.5413
H 1.6882 1.7715 0.7667
H 1.3579 -2.8238 -0.3484
H -0.9587 -3.0541 0.0583
H -2.3364 1.1900 1.1591
C 0.8218 -2.0474 0.2035
H 1.5056 -0.2487 -1.7749
H -0.5142 2.7428 0.3122
O -2.0388 0.4689 0.6012
H 0.2083 2.2120 -1.1923
H 3.0386 -0.5029 0.0576
Si 1.6045 -0.4178 -0.3064
H -2.1655 1.6272 -1.1156
H -1.1456 -1.4790 0.4082
C -0.2068 1.8534 -0.2471
H 1.0373 -2.2276 1.2659
C -1.4371 1.0255 -0.5666
H -1.1774 0.1674 -1.1856
H 0.4566 0.7808 1.5068
SMILES: NC[SiH2]CCCO